Conformers, calculated (isolated molecules, atoms numbered as in the SMILES, hydrogens last, from a machine-learned potential, ±0.1 kcal/mol):

C[S@](=O)[C@@H](O)CC(=O)Cc1ccco1

| conformer | shape | relative energy (kcal/mol) |
| --- | --- | --- |
| 1 | C1-S2-C4-O5 34°; S2-C4-O5-H19 90°; S2-C4-C6-C7 -75°; C4-C6-C7-O8 -48°; C6-C7-C9-C10 39°; hydrogen bond O5-H···O8 1.82 Å | 0.00 |
| 2 | C1-S2-C4-O5 83°; S2-C4-O5-H19 25°; S2-C4-C6-C7 72°; C4-C6-C7-O8 1°; C6-C7-C9-C10 -45°; hydrogen bond O5-H···O3 1.87 Å | 0.35 |
| 3 | C1-S2-C4-O5 35°; S2-C4-O5-H19 90°; S2-C4-C6-C7 -74°; C4-C6-C7-O8 -50°; C6-C7-C9-C10 57°; hydrogen bond O5-H···O8 1.82 Å | 0.58 |
| 4 | C1-S2-C4-O5 72°; S2-C4-O5-H19 38°; S2-C4-C6-C7 -169°; C4-C6-C7-O8 128°; C6-C7-C9-C10 -55°; hydrogen bond O5-H···O3 2.03 Å | 1.72 |
| 5 | C1-S2-C4-O5 -57°; S2-C4-O5-H19 -166°; S2-C4-C6-C7 173°; C4-C6-C7-O8 7°; C6-C7-C9-C10 44°; hydrogen bond O5-H···O8 2.15 Å | 3.18 |

C[S@](=O)CC(=O)C[C@H](N)O

| conformer | shape | relative energy (kcal/mol) |
| --- | --- | --- |
| 1 | C1-S2-C4-C5 60°; S2-C4-C5-O6 -71°; C4-C5-C7-C8 -70°; C5-C7-C8-N9 -172°; C7-C8-N9-H19 -65°; hydrogen bond O10-H···O3 1.81 Å | 0.00 |
| 2 | C1-S2-C4-C5 47°; S2-C4-C5-O6 -103°; C4-C5-C7-C8 -176°; C5-C7-C8-N9 179°; C7-C8-N9-H19 180°; hydrogen bond O10-H···O6 2.11 Å | 0.51 |
| 3 | C1-S2-C4-C5 56°; S2-C4-C5-O6 -103°; C4-C5-C7-C8 -125°; C5-C7-C8-N9 177°; C7-C8-N9-H19 -177°; hydrogen bond O10-H···O3 1.93 Å | 0.95 |
| 4 | C1-S2-C4-C5 51°; S2-C4-C5-O6 -113°; C4-C5-C7-C8 55°; C5-C7-C8-N9 62°; C7-C8-N9-H19 -64°; hydrogen bond O10-H···O3 1.94 Å | 1.03 |
| 5 | C1-S2-C4-C5 -77°; S2-C4-C5-O6 88°; C4-C5-C7-C8 171°; C5-C7-C8-N9 -177°; C7-C8-N9-H19 176°; hydrogen bond O10-H···O6 2.10 Å | 2.22 |

C[S@](=O)CC(=O)C[C@H](O)C1CC1

| conformer | shape | relative energy (kcal/mol) |
| --- | --- | --- |
| 1 | C1-S2-C4-C5 40°; S2-C4-C5-O6 -80°; C4-C5-C7-C8 -55°; C5-C7-C8-O9 -54°; C7-C8-O9-H21 110°; hydrogen bond O9-H···O3 1.83 Å | 0.00 |
| 2 | C1-S2-C4-C5 179°; S2-C4-C5-O6 120°; C4-C5-C7-C8 -60°; C5-C7-C8-O9 64°; C7-C8-O9-H21 38°; hydrogen bond O9-H···O3 1.90 Å | 1.00 |
| 3 | C1-S2-C4-C5 62°; S2-C4-C5-O6 -96°; C4-C5-C7-C8 95°; C5-C7-C8-O9 -59°; C7-C8-O9-H21 -171° | 1.47 |
| 4 | C1-S2-C4-C5 179°; S2-C4-C5-O6 111°; C4-C5-C7-C8 117°; C5-C7-C8-O9 -56°; C7-C8-O9-H21 -51°; hydrogen bond O9-H···O3 1.99 Å | 1.80 |
| 5 | C1-S2-C4-C5 -178°; S2-C4-C5-O6 110°; C4-C5-C7-C8 -40°; C5-C7-C8-O9 -53°; C7-C8-O9-H21 -168° | 2.28 |

C[S@](=O)CC(=O)C[C@H](O)C1CCC1

| conformer | shape | relative energy (kcal/mol) |
| --- | --- | --- |
| 1 | C1-S2-C4-C5 63°; S2-C4-C5-O6 -67°; C4-C5-C7-C8 -78°; C5-C7-C8-O9 65°; C7-C8-O9-H22 -88°; hydrogen bond O9-H···O3 1.84 Å | 0.00 |
| 2 | C1-S2-C4-C5 61°; S2-C4-C5-O6 -95°; C4-C5-C7-C8 -174°; C5-C7-C8-O9 -61°; C7-C8-O9-H22 65°; hydrogen bond O9-H···O6 2.16 Å | 0.54 |
| 3 | C1-S2-C4-C5 42°; S2-C4-C5-O6 -79°; C4-C5-C7-C8 -57°; C5-C7-C8-O9 -53°; C7-C8-O9-H22 106°; hydrogen bond O9-H···O3 1.80 Å | 0.64 |
| 4 | C1-S2-C4-C5 -178°; S2-C4-C5-O6 126°; C4-C5-C7-C8 -65°; C5-C7-C8-O9 62°; C7-C8-O9-H22 41°; hydrogen bond O9-H···O3 1.90 Å | 0.95 |
| 5 | C1-S2-C4-C5 -179°; S2-C4-C5-O6 123°; C4-C5-C7-C8 -63°; C5-C7-C8-O9 60°; C7-C8-O9-H22 42°; hydrogen bond O9-H···O3 1.89 Å | 1.02 |

C[S@](=O)CC(=O)C[C@@H](O)C1CCC1

| conformer | shape | relative energy (kcal/mol) |
| --- | --- | --- |
| 1 | C1-S2-C4-C5 56°; S2-C4-C5-O6 -103°; C4-C5-C7-C8 -126°; C5-C7-C8-O9 56°; C7-C8-O9-H22 42°; hydrogen bond O9-H···O3 1.90 Å | 0.00 |
| 2 | C1-S2-C4-C5 175°; S2-C4-C5-O6 56°; C4-C5-C7-C8 77°; C5-C7-C8-O9 -64°; C7-C8-O9-H22 87°; hydrogen bond O9-H···O3 1.85 Å | 1.05 |
| 3 | C1-S2-C4-C5 56°; S2-C4-C5-O6 -104°; C4-C5-C7-C8 -127°; C5-C7-C8-O9 57°; C7-C8-O9-H22 42°; hydrogen bond O9-H···O3 1.91 Å | 1.49 |
| 4 | C1-S2-C4-C5 179°; S2-C4-C5-O6 123°; C4-C5-C7-C8 -62°; C5-C7-C8-O9 61°; C7-C8-O9-H22 42°; hydrogen bond O9-H···O3 1.89 Å | 1.85 |
| 5 | C1-S2-C4-C5 68°; S2-C4-C5-O6 -91°; C4-C5-C7-C8 -163°; C5-C7-C8-O9 -56°; C7-C8-O9-H22 54°; hydrogen bond O9-H···O6 2.03 Å | 2.64 |

C[S@](=O)CC(=O)C[C@@H](O)CO

| conformer | shape | relative energy (kcal/mol) |
| --- | --- | --- |
| 1 | C1-S2-C4-C5 61°; S2-C4-C5-O6 -70°; C4-C5-C7-C8 -74°; C5-C7-C8-O9 67°; C7-C8-O9-H20 -92°; hydrogen bond O9-H···O3 1.78 Å | 0.00 |
| 2 | C1-S2-C4-C5 59°; S2-C4-C5-O6 -93°; C4-C5-C7-C8 -150°; C5-C7-C8-O9 -51°; C7-C8-O9-H20 47°; hydrogen bond O9-H···O6 1.96 Å; hydrogen bond O11-H···O3 1.82 Å | 0.07 |
| 3 | C1-S2-C4-C5 56°; S2-C4-C5-O6 -103°; C4-C5-C7-C8 -127°; C5-C7-C8-O9 60°; C7-C8-O9-H20 34°; hydrogen bond O9-H···O3 1.88 Å | 1.35 |
| 4 | C1-S2-C4-C5 62°; S2-C4-C5-O6 -71°; C4-C5-C7-C8 -74°; C5-C7-C8-O9 71°; C7-C8-O9-H20 -94°; hydrogen bond O9-H···O3 1.81 Å | 2.13 |
| 5 | C1-S2-C4-C5 64°; S2-C4-C5-O6 -94°; C4-C5-C7-C8 -160°; C5-C7-C8-O9 -57°; C7-C8-O9-H20 52°; hydrogen bond O9-H···O6 2.02 Å; hydrogen bond O11-H···O9 2.27 Å | 2.21 |